Calculated positions (Å) and forces (kcal/mol/Å, ±0.2), distorted molecules. Atoms in the order of the SMILES, hydrogens last

## CCC(=O)SCC(=O)O

Energy above the relaxed shape: 28.1 kcal/mol

17
positions, forces
C -1.464 -0.253 2.247 -41.6 50.8 142.0
C -1.291 -0.991 1.048 -75.3 -28.7 2.3
C -0.540 -0.206 0.158 53.1 -30.2 -106.4
O -0.610 0.959 -0.073 -4.6 39.5 14.1
S 0.452 -1.282 -0.977 5.2 25.4 3.1
C 1.138 0.012 -2.157 -46.4 -48.8 -15.5
C 2.272 0.744 -1.584 55.6 -25.3 -79.6
O 3.411 0.629 -2.037 -34.1 -2.6 24.8
O 1.952 1.649 -0.765 0.1 69.0 70.5
H -1.921 0.766 2.194 3.0 -22.1 -12.9
H -2.099 -0.810 3.038 17.3 15.9 -32.3
H -0.561 -0.043 2.829 7.8 -6.2 -9.7
H -0.877 -1.930 1.307 12.2 -24.3 -10.3
H -2.347 -1.127 0.648 32.1 -3.9 -3.3
H 0.271 0.650 -2.432 14.9 -4.0 7.4
H 1.421 -0.572 -3.052 0.9 8.1 14.1
H 1.022 1.710 -0.491 -0.2 -12.6 -8.4

## CC[C@@H](O)/C=C/C1CCC1

Energy above the relaxed shape: 233.9 kcal/mol

26
positions, forces
C -0.651 -3.003 -1.013 -185.2 -174.0 29.9
C -1.094 -3.105 0.488 196.2 105.4 -15.1
C -1.324 -1.665 1.016 -13.8 -27.5 23.4
O -1.597 -1.775 2.566 12.3 -111.0 -91.4
C -0.145 -0.839 0.963 -59.5 185.0 -120.1
C -0.117 0.548 0.281 3.6 -186.8 60.5
C 0.958 1.419 -0.012 57.8 32.0 47.6
C 1.353 1.839 -1.423 -232.2 174.7 133.5
C 1.539 3.441 -0.883 -181.8 -503.5 299.1
C 0.535 2.837 0.399 6.7 104.0 -43.3
H -0.518 -4.134 -1.358 5.5 61.1 7.4
H 0.007 -2.372 -1.245 140.6 102.4 -25.8
H -1.519 -2.621 -1.569 -3.7 -8.4 -4.8
H 0.111 -3.352 0.910 -88.6 -2.8 -2.6
H -1.855 -3.670 0.781 -63.3 -68.8 19.6
H -2.080 -1.162 0.361 -7.8 -10.9 28.6
H -1.754 -0.916 2.678 -24.9 122.8 35.9
H 0.670 -1.190 1.371 99.1 -34.6 52.4
H -0.875 0.833 -0.343 -68.2 3.4 -21.2
H 1.853 1.155 0.567 0.7 1.7 -2.2
H 1.936 1.401 -1.939 194.2 -129.4 -139.2
H 0.407 1.819 -2.027 11.2 4.9 10.0
H 1.372 4.012 -1.405 -141.2 422.6 -376.8
H 2.372 3.390 -0.626 297.9 -0.7 107.5
H 0.793 3.417 1.336 -1.6 -35.2 -14.1
H -0.575 3.164 0.193 46.0 -26.4 1.3

## C=CC/C=C\[C@@H](O)[C@H]1CO1

Energy above the relaxed shape: 4.9 kcal/mol

22
positions, forces
C 0.271 1.908 -1.655 25.3 1.0 20.5
C -0.526 0.932 -2.048 -26.3 -0.6 -18.8
C -0.356 -0.537 -1.805 -16.6 -15.5 -16.9
C 0.966 -0.891 -1.236 24.8 -12.1 -2.2
C 1.211 -1.176 0.050 -51.2 6.8 -3.8
C 0.178 -1.184 1.171 -4.2 11.2 -24.1
O 0.548 -2.146 2.112 30.8 -16.0 -20.9
C 0.097 0.160 1.820 21.9 10.9 0.9
C -1.011 1.070 1.556 16.4 0.7 16.1
O -0.943 0.282 2.763 -12.0 3.7 7.4
H 1.166 1.710 -1.055 -7.8 0.1 -6.7
H 0.068 2.941 -1.855 -4.3 5.9 -4.7
H -1.413 1.214 -2.636 7.8 -4.9 6.3
H -0.481 -1.083 -2.784 2.0 13.3 18.6
H -1.203 -0.905 -1.177 14.1 6.6 -7.1
H 1.821 -0.955 -1.959 -19.8 5.0 17.8
H 2.159 -1.420 0.380 44.2 -10.8 11.0
H -0.824 -1.395 0.772 3.1 -2.1 0.5
H -0.011 -2.079 2.857 -22.4 4.9 25.8
H 1.056 0.585 2.167 -10.9 -5.6 -6.0
H -1.780 0.788 0.887 -14.3 -6.0 -13.7
H -0.857 2.125 1.705 -0.6 3.7 0.3

## CO[C@@H](C#N)CC(N)=O

Energy above the relaxed shape: 146.7 kcal/mol

17
positions, forces
C 1.821 -1.489 -0.899 -121.5 161.4 -159.7
O 1.123 -0.150 -0.303 -24.5 -108.8 6.8
C 0.015 -0.760 0.534 64.5 210.6 20.3
C 0.638 -1.401 1.567 32.0 -58.6 131.0
N 0.937 -1.979 2.548 -2.7 21.7 -42.8
C -0.873 0.525 0.978 20.6 -37.0 -103.9
C -1.529 1.047 -0.483 265.8 520.9 588.9
N -1.530 2.607 -0.496 0.2 -40.0 -12.7
O -1.813 0.382 -1.169 -231.6 -470.6 -536.8
H 2.298 -0.870 -1.674 38.0 -27.3 20.1
H 1.058 -1.988 -1.640 14.7 17.4 40.4
H 2.097 -2.178 -0.285 62.2 -77.3 94.0
H -0.531 -1.412 0.113 -93.0 -101.2 -96.3
H -1.627 0.326 1.644 -39.6 -16.2 36.5
H -0.212 1.230 1.326 33.4 37.8 23.0
H -1.681 2.897 -1.473 7.4 5.9 21.2
H -0.868 3.204 0.083 -25.9 -38.6 -29.9